Computed bond strengths (gas phase, 298.15 K, some bonds left out, ±2 kJ/mol)

**CC(=O)NCC=CC(=O)CC1CC1**

{"bond": "N-H", "radicals_formed": "CC(=O)[N]CC=CC(=O)CC1CC1 + [H]", "bond_dissociation_enthalpy_kj_per_mol": 456.5}
{"bond": "C-H", "radicals_formed": "CC(=O)NCC=CC(=O)CC1[CH]C1 + [H]", "bond_dissociation_enthalpy_kj_per_mol": 456.1}
{"bond": "C-H", "radicals_formed": "CC(=O)NCC=[C]C(=O)CC1CC1 + [H]", "bond_dissociation_enthalpy_kj_per_mol": 455.3}
{"bond": "C-H", "radicals_formed": "CC(=O)NC[C]=CC(=O)CC1CC1 + [H]", "bond_dissociation_enthalpy_kj_per_mol": 447.4}
{"bond": "C-H", "radicals_formed": "CC(=O)NCC=CC(=O)C[C]1CC1 + [H]", "bond_dissociation_enthalpy_kj_per_mol": 447.0}
{"bond": "C-H", "radicals_formed": "[CH2]C(=O)NCC=CC(=O)CC1CC1 + [H]", "bond_dissociation_enthalpy_kj_per_mol": 411.5}
{"bond": "C-C", "radicals_formed": "[CH]=CCNC(C)=O + O=[C]CC1CC1", "bond_dissociation_enthalpy_kj_per_mol": 403.5}
{"bond": "C-N", "radicals_formed": "C[C]=O + [NH]CC=CC(=O)CC1CC1", "bond_dissociation_enthalpy_kj_per_mol": 402.8}
{"bond": "C-C", "radicals_formed": "[CH2]NC(C)=O + [CH]=CC(=O)CC1CC1", "bond_dissociation_enthalpy_kj_per_mol": 395.7}
{"bond": "C-C", "radicals_formed": "[CH2]C(=O)C=CCNC(C)=O + [CH]1CC1", "bond_dissociation_enthalpy_kj_per_mol": 387.6}
{"bond": "C-C", "radicals_formed": "[CH3] + O=[C]NCC=CC(=O)CC1CC1", "bond_dissociation_enthalpy_kj_per_mol": 369.8}
{"bond": "C-H", "radicals_formed": "CC(=O)NCC=CC(=O)[CH]C1CC1 + [H]", "bond_dissociation_enthalpy_kj_per_mol": 362.6}
{"bond": "C-C", "radicals_formed": "CC(=O)NCC=C[C]=O + [CH2]C1CC1", "bond_dissociation_enthalpy_kj_per_mol": 337.9}
{"bond": "C-N", "radicals_formed": "CC([NH])=O + [CH2]C=CC(=O)CC1CC1", "bond_dissociation_enthalpy_kj_per_mol": 326.6}
{"bond": "C-H", "radicals_formed": "CC(=O)N[CH]C=CC(=O)CC1CC1 + [H]", "bond_dissociation_enthalpy_kj_per_mol": 298.4}

**ON=Cc1ccsc1O**

{"bond": "C-C", "radicals_formed": "[CH]=NO + Oc1[c]ccs1", "bond_dissociation_enthalpy_kj_per_mol": 511.4}
{"bond": "C-H", "radicals_formed": "ON=Cc1c[c]sc1O + [H]", "bond_dissociation_enthalpy_kj_per_mol": 494.7}
{"bond": "C-O", "radicals_formed": "ON=Cc1[c]scc1 + [OH]", "bond_dissociation_enthalpy_kj_per_mol": 490.2}
{"bond": "C-H", "radicals_formed": "ON=Cc1[c]csc1O + [H]", "bond_dissociation_enthalpy_kj_per_mol": 482.6}
{"bond": "O-H", "radicals_formed": "[O]N=Cc1ccsc1O + [H]", "bond_dissociation_enthalpy_kj_per_mol": 366.5}
{"bond": "O-H", "radicals_formed": "[O]c1sccc1C=NO + [H]", "bond_dissociation_enthalpy_kj_per_mol": 311.7}
{"bond": "N-O", "radicals_formed": "[OH] + [N]=Cc1ccsc1O", "bond_dissociation_enthalpy_kj_per_mol": 268.5}